Bond strengths of COCC(C(=O)NCC(C)=O)C(C)C (computed, isolated molecules, 298.15 K, from a machine-learned potential, ±0.6 kcal/mol)

bond: radicals formed, bond dissociation enthalpy (kcal/mol)
N-H: COCC(C(=O)[N]CC(C)=O)C(C)C + hydrogen atom ([H]), 109.6
C-H: [CH2]C(C)C(COC)C(=O)NCC(C)=O + hydrogen atom ([H]), 101.4
C-N: COCC([C]=O)C(C)C + CC(=O)C[NH], 98.1
C-H: COCC([C](C)C)C(=O)NCC(C)=O + hydrogen atom ([H]), 96.4
C-H: [CH2]C(=O)CNC(=O)C(COC)C(C)C + hydrogen atom ([H]), 95.9
C-H: [CH2]OCC(C(=O)NCC(C)=O)C(C)C + hydrogen atom ([H]), 95.7
C-H: CO[CH]C(C(=O)NCC(C)=O)C(C)C + hydrogen atom ([H]), 95.0
C-H: COC[C](C(=O)NCC(C)=O)C(C)C + hydrogen atom ([H]), 93.7
C-N: COCC(C([NH])=O)C(C)C + [CH2]C(C)=O, 92.4
C-C: COC[CH]C(C)C + CC(=O)CN[C]=O, 87.8
C-C: C[CH]C(COC)C(=O)NCC(C)=O + methyl radical ([CH3]), 87.7
C-C: COCC(C(=O)NC[C]=O)C(C)C + methyl radical ([CH3]), 86.1
C-O: methoxy radical (C[O]) + [CH2]C(C(=O)NCC(C)=O)C(C)C, 85.3
C-O: methyl radical ([CH3]) + CC(=O)CNC(=O)C(C[O])C(C)C, 83.7
C-C: COC[CH]C(=O)NCC(C)=O + isopropyl radical (C[CH]C), 83.0
C-H: COCC(C(=O)N[CH]C(C)=O)C(C)C + hydrogen atom ([H]), 82.2
C-C: [CH2]OC + CC(=O)CNC(=O)[CH]C(C)C, 79.8
C-C: [CH2]NC(=O)C(COC)C(C)C + acetyl radical (C[C]=O), 76.4